# Computed effects of one substituent (isolated molecules, 298.15 K, ±2 kJ/mol)

## Bond dissociation enthalpy

substituent: molecule; product; bond dissociation enthalpy (kJ/mol)
ethynyl: C#CCC(=O)OCCC=C; C#C[CH2] + C=CCCO[C]=O; 334.7
phenyl: C=CCCOC(=O)Cc1ccccc1; C=CCCO[C]=O + [CH2]c1ccccc1; 343.2
acetyl: C=CCCOC(=O)CC(C)=O; C=CCCO[C]=O + [CH2]C(C)=O; 360.6
methoxy: C=CCCOC(=O)COC; C=CCCO[C]=O + [CH2]OC; 367.1
oxiranyl: C=CCCOC(=O)CC1CO1; C=CCCO[C]=O + [CH2]C1CO1; 380.3
carbamoyl: C=CCCOC(=O)CC(N)=O; C=CCCO[C]=O + [CH2]C(N)=O; 381.4
H: C=CCCOC(C)=O; C=CCCO[C]=O + [CH3]; 394.8

substituent: molecule; product; bond dissociation enthalpy (kJ/mol)
tert-butyl: CC(C)(C)c1ccc2cccc(C(N)=O)c2c1; CC(C)(C)c1c[c]c2cccc(C(N)=O)c2c1 + [H]; 471.8
dimethylamino: CN(C)c1ccc2cccc(C(N)=O)c2c1; CN(C)c1c[c]c2cccc(C(N)=O)c2c1 + [H]; 471.9
isopropyl: CC(C)c1ccc2cccc(C(N)=O)c2c1; CC(C)c1c[c]c2cccc(C(N)=O)c2c1 + [H]; 471.9
aminomethyl: NCc1ccc2cccc(C(N)=O)c2c1; NCc1c[c]c2cccc(C(N)=O)c2c1 + [H]; 472.1
ethyl: CCc1ccc2cccc(C(N)=O)c2c1; CCc1c[c]c2cccc(C(N)=O)c2c1 + [H]; 472.4
cyclopropyl: NC(=O)c1cccc2ccc(C3CC3)cc12; NC(=O)c1cccc2[c]cc(C3CC3)cc12 + [H]; 472.5
methyl: Cc1ccc2cccc(C(N)=O)c2c1; Cc1c[c]c2cccc(C(N)=O)c2c1 + [H]; 472.5
vinyl: C=Cc1ccc2cccc(C(N)=O)c2c1; C=Cc1c[c]c2cccc(C(N)=O)c2c1 + [H]; 472.7
hydroxymethyl: NC(=O)c1cccc2ccc(CO)cc12; NC(=O)c1cccc2[c]cc(CO)cc12 + [H]; 472.7
acetyl: CC(=O)c1ccc2cccc(C(N)=O)c2c1; CC(=O)c1c[c]c2cccc(C(N)=O)c2c1 + [H]; 472.8
amino: NC(=O)c1cccc2ccc(N)cc12; NC(=O)c1cccc2[c]cc(N)cc12 + [H]; 472.9
methylthio: CSc1ccc2cccc(C(N)=O)c2c1; CSc1c[c]c2cccc(C(N)=O)c2c1 + [H]; 473.0
H: 1-carbamoylnaphthalene, NC(=O)c1cccc2ccccc12; NC(=O)c1cccc2[c]cccc12 + [H]; 473.2
acetamido: CC(=O)Nc1ccc2cccc(C(N)=O)c2c1; CC(=O)Nc1c[c]c2cccc(C(N)=O)c2c1 + [H]; 473.2
formyl: NC(=O)c1cccc2ccc(C=O)cc12; NC(=O)c1cccc2[c]cc(C=O)cc12 + [H]; 473.4
methoxy: COc1ccc2cccc(C(N)=O)c2c1; COc1c[c]c2cccc(C(N)=O)c2c1 + [H]; 473.4
mercapto: NC(=O)c1cccc2ccc(S)cc12; NC(=O)c1cccc2[c]cc(S)cc12 + [H]; 473.5
carbamoyl: NC(=O)c1ccc2cccc(C(N)=O)c2c1; NC(=O)c1c[c]c2cccc(C(N)=O)c2c1 + [H]; 473.6
bromo: NC(=O)c1cccc2ccc(Br)cc12; NC(=O)c1cccc2[c]cc(Br)cc12 + [H]; 473.8
ethynyl: C#Cc1ccc2cccc(C(N)=O)c2c1; C#Cc1c[c]c2cccc(C(N)=O)c2c1 + [H]; 473.9
hydroxy: NC(=O)c1cccc2ccc(O)cc12; NC(=O)c1cccc2[c]cc(O)cc12 + [H]; 474.0
methoxycarbonyl: COC(=O)c1ccc2cccc(C(N)=O)c2c1; COC(=O)c1c[c]c2cccc(C(N)=O)c2c1 + [H]; 474.1
chloro: NC(=O)c1cccc2ccc(Cl)cc12; NC(=O)c1cccc2[c]cc(Cl)cc12 + [H]; 474.1
carboxy: NC(=O)c1cccc2ccc(C(=O)O)cc12; NC(=O)c1cccc2[c]cc(C(=O)O)cc12 + [H]; 474.4
acetoxy: CC(=O)Oc1ccc2cccc(C(N)=O)c2c1; CC(=O)Oc1c[c]c2cccc(C(N)=O)c2c1 + [H]; 474.5
methylsulfonyl: CS(=O)(=O)c1ccc2cccc(C(N)=O)c2c1; CS(=O)(=O)c1c[c]c2cccc(C(N)=O)c2c1 + [H]; 474.7
fluoro: NC(=O)c1cccc2ccc(F)cc12; NC(=O)c1cccc2[c]cc(F)cc12 + [H]; 474.9
trifluoromethyl: NC(=O)c1cccc2ccc(C(F)(F)F)cc12; NC(=O)c1cccc2[c]cc(C(F)(F)F)cc12 + [H]; 475.5
cyano: N#Cc1ccc2cccc(C(N)=O)c2c1; N#Cc1c[c]c2cccc(C(N)=O)c2c1 + [H]; 475.6
nitro: NC(=O)c1cccc2ccc([N+](=O)[O-])cc12; NC(=O)c1cccc2[c]cc([N+](=O)[O-])cc12 + [H]; 476.0

## Proton affinity

substituent: molecule; product; proton affinity (kJ/mol)
nitro: O=[N+]([O-])c1cc([N+](=O)[O-])on1; O=[N+]([O-])c1cc([N+](=O)[O-])o[nH+]1; 723.0
cyano: N#Cc1cc([N+](=O)[O-])on1; N#Cc1cc([N+](=O)[O-])o[nH+]1; 725.2
trifluoromethyl: O=[N+]([O-])c1cc(C(F)(F)F)no1; O=[N+]([O-])c1cc(C(F)(F)F)[nH+]o1; 744.2
fluoro: O=[N+]([O-])c1cc(F)no1; O=[N+]([O-])c1cc(F)[nH+]o1; 750.6
formyl: O=Cc1cc([N+](=O)[O-])on1; O=Cc1cc([N+](=O)[O-])o[nH+]1; 757.6
methylsulfonyl: CS(=O)(=O)c1cc([N+](=O)[O-])on1; CS(=O)(=O)c1cc([N+](=O)[O-])o[nH+]1; 763.2
chloro: O=[N+]([O-])c1cc(Cl)no1; O=[N+]([O-])c1cc(Cl)[nH+]o1; 769.1
carboxy: O=C(O)c1cc([N+](=O)[O-])on1; O=C(O)c1cc([N+](=O)[O-])o[nH+]1; 773.6
bromo: O=[N+]([O-])c1cc(Br)no1; O=[N+]([O-])c1cc(Br)[nH+]o1; 775.8
carbamoyl: NC(=O)c1cc([N+](=O)[O-])on1; NC(=O)c1cc([N+](=O)[O-])o[nH+]1; 776.9
acetyl: CC(=O)c1cc([N+](=O)[O-])on1; CC(=O)c1cc([N+](=O)[O-])o[nH+]1; 777.7
H: O=[N+]([O-])c1ccno1; O=[N+]([O-])c1cc[nH+]o1; 778.4
hydroxy: O=[N+]([O-])c1cc(O)no1; O=[N+]([O-])c1cc(O)[nH+]o1; 789.3
methoxycarbonyl: COC(=O)c1cc([N+](=O)[O-])on1; COC(=O)c1cc([N+](=O)[O-])o[nH+]1; 790.7
ethynyl: C#Cc1cc([N+](=O)[O-])on1; C#Cc1cc([N+](=O)[O-])o[nH+]1; 790.7
mercapto: O=[N+]([O-])c1cc(S)no1; O=[N+]([O-])c1cc(S)[nH+]o1; 793.4
vinyl: C=Cc1cc([N+](=O)[O-])on1; C=Cc1cc([N+](=O)[O-])o[nH+]1; 809.7
methoxy: COc1cc([N+](=O)[O-])on1; COc1cc([N+](=O)[O-])o[nH+]1; 810.4
methylthio: CSc1cc([N+](=O)[O-])on1; CSc1cc([N+](=O)[O-])o[nH+]1; 813.3
ethyl: CCc1cc([N+](=O)[O-])on1; CCc1cc([N+](=O)[O-])o[nH+]1; 814.1
hydroxymethyl: O=[N+]([O-])c1cc(CO)no1; O=[N+]([O-])c1cc(CO)[nH+]o1; 819.6
isopropyl: CC(C)c1cc([N+](=O)[O-])on1; CC(C)c1cc([N+](=O)[O-])o[nH+]1; 820.2
acetoxy: CC(=O)Oc1cc([N+](=O)[O-])on1; CC(=O)Oc1cc([N+](=O)[O-])o[nH+]1; 823.1
cyclopropyl: O=[N+]([O-])c1cc(C2CC2)no1; O=[N+]([O-])c1cc(C2CC2)[nH+]o1; 827.5
phenyl: O=[N+]([O-])c1cc(-c2ccccc2)no1; O=[N+]([O-])c1cc(-c2ccccc2)[nH+]o1; 827.8
tert-butyl: CC(C)(C)c1cc([N+](=O)[O-])on1; CC(C)(C)c1cc([N+](=O)[O-])o[nH+]1; 828.7
amino: Nc1cc([N+](=O)[O-])on1; Nc1cc([N+](=O)[O-])o[nH+]1; 830.7
benzyl: O=[N+]([O-])c1cc(Cc2ccccc2)no1; O=[N+]([O-])c1cc(Cc2ccccc2)[nH+]o1; 834.2
aminomethyl: NCc1cc([N+](=O)[O-])on1; NCc1cc([N+](=O)[O-])o[nH+]1; 835.8
acetamido: CC(=O)Nc1cc([N+](=O)[O-])on1; CC(=O)Nc1cc([N+](=O)[O-])o[nH+]1; 843.5
dimethylamino: CN(C)c1cc([N+](=O)[O-])on1; CN(C)c1cc([N+](=O)[O-])o[nH+]1; 864.3